**Isomers (computed, gas phase, 298.15 K, ±0.3 kcal/mol)**

C13H14N2O3:

isomer	enthalpy above the lowest of these (kcal/mol)
OCCO/C=C/c1cccc2cncc(NO)c12	1.2
OCCO/C=C\c1cccc2cncc(NO)c12	0.0

C7H13BO3S:

isomer	enthalpy above the lowest of these (kcal/mol)
C=C[C@H](S/C=C/CCO)B(O)O	1.5
C=C[C@H](S/C=C\CCO)B(O)O	0.0

C11H18N8O3P2:

isomer	enthalpy above the lowest of these (kcal/mol)
CP(C)C[P@](C)N(O)c1nnnn1Cc1cnc(O)nc1/C=N\O	2.4
CP(C)C[P@](C)N(O)c1nnnn1Cc1cnc(O)nc1/C=N/O	0.0

C8H11N:

isomer	enthalpy above the lowest of these (kcal/mol)
CC#C[C@H]1N[C@H]1C1CC1	1.6
CC#C[C@H]1N[C@@H]1C1CC1	0.0

C13H17NO:

isomer	enthalpy above the lowest of these (kcal/mol)
COC[C@H]1CCC=C[C@H]1c1ccncc1	0.4
COC[C@H]1CCC=C[C@@H]1c1ccncc1	0.0

C15H12N2O4S:

isomer	enthalpy above the lowest of these (kcal/mol)
C=CCOC(=O)c1cc(C(=O)c2cscn2)ccc1/C=N\O	2.6
C=CCOC(=O)c1cc(C(=O)c2cscn2)ccc1/C=N/O	0.0

C12H11F3O2:

isomer	enthalpy above the lowest of these (kcal/mol)
Cc1ccc(/C=C/[C@H](C=O)OC(F)(F)F)cc1	0.0
Cc1ccc(/C=C\[C@H](C=O)OC(F)(F)F)cc1	1.3

C6H4N2O:

isomer	enthalpy above the lowest of these (kcal/mol)
C#CCC(=O)/N=C\C#N	0.4
C#CCC(=O)/N=C/C#N	0.0